**Isomers (computed, gas phase, 298.15 K)**

C12H14N2 (±3 kJ/mol)

isomer: enthalpy above the lowest of these (kJ/mol)
C#CN1CCN(c2ccccc2)CC1: 230.8
N#C[C@H](Cc1ccncc1)C1CCC1: 86.5
C=CC[C@H](CN)c1ccc(C#N)cc1: 63.9
C=C[C@H](CN)Cc1ccc(C#N)cc1: 60.5
C=C(C)[C@H](C#N)Cc1ccc(N)cc1: 34.1
N#CN1CCC(c2ccccc2)CC1: 27.9
N#CC1CCN(c2ccccc2)CC1: 18.2
N#C[C@H]1CCC[C@H](c2ccccc2)N1: 0.0

C5H5ClOS (±0.8 kJ/mol)

C=C/C=C(/Cl)C(=O)S: 10.6
C=C/C=C(\Cl)C(=O)S: 0.0

C19H27NO2Si (±4 kJ/mol)

C=C[C@]12C[C@H](O)C[C@@]1(CC(=O)c1ccncc1)C[C@H]2[Si](C)(C)C: 46.2
CC[Si@](C)(C[C@H](C#N)CCC1CC1)c1ccccc1C(=O)OC: 0.0

C4H7BrOS (±0.7 kJ/mol)

C=C[C@H](Br)[S@@](C)=O: 1.9
C=C[C@H](Br)[S@](C)=O: 0.0

C8H15NO2 (±0.9 kJ/mol)

OC[C@H]1CO[C@@H]2CNCC[C@@H]12: 15.6
OC[C@H]1CO[C@H]2CNCC[C@H]12: 10.2
OC[C@H]1CO[C@H]2CNCC[C@@H]12: 3.1
OC[C@H]1CO[C@@H]2CNCC[C@H]12: 0.0

C13H24ClN3S2Si (±1.3 kJ/mol)

CN[C@H]1C[C@@H]([Si](C)(C)CSC)[C@H]2NS[C@H](Cl)[C@]2(C#N)C1: 28.5
CN[C@H]1C[C@H]([Si](C)(C)CSC)[C@@H]2NS[C@H](Cl)[C@@]2(C#N)C1: 25.7
CN[C@H]1C[C@@H]([Si](C)(C)CSC)[C@H]2NS[C@H](Cl)[C@@]2(C#N)C1: 0.5
CN[C@H]1C[C@H]([Si](C)(C)CSC)[C@H]2NS[C@H](Cl)[C@@]2(C#N)C1: 0.0

C4H6O2 (±0.7 kJ/mol)

C/C(O)=C\C=O: 36.8
C/C(O)=C/C=O: 0.0

C14H23N5O (±4 kJ/mol)

C1CC[C@H]2OC[C@H]3NC[C@H](Cc4nn[nH]n4)C[C@@H]3[C@@H]2C1: 224.5
CCO[C@H]1CC[C@@H]2CCN[C@]2(Nc2cncnc2)NC1: 178.5
CC(C)N(C(=O)Nc1cccc(N)n1)[C@H]1CCCCN1: 0.0